**Conformers (calculated, gas phase, atoms numbered as in the SMILES, hydrogens last, ±0.004 eV)**

C#C[C@]12C[C@H](B(O)O)[C@@H](C(F)F)[C@H]1NC[C@H]2C=O

conformer	shape	ΔE (eV)
1	C4-C5-B6-O7 -54°; C5-B6-O7-H23 -179°; C5-B6-O8-H24 4°; C5-C9-C10-F11 178°; C15-C16-C17-O18 -11°	0.000
2	C4-C5-B6-O7 39°; C5-B6-O7-H23 -1°; C5-B6-O8-H24 -179°; C5-C9-C10-F11 60°; C15-C16-C17-O18 -7°	0.060
3	C4-C5-B6-O7 109°; C5-B6-O7-H23 -179°; C5-B6-O8-H24 -6°; C5-C9-C10-F11 179°; C15-C16-C17-O18 -118°	0.068
4	C4-C5-B6-O7 -55°; C5-B6-O7-H23 -178°; C5-B6-O8-H24 179°; C5-C9-C10-F11 -67°; C15-C16-C17-O18 -19°	0.104
5	C4-C5-B6-O7 -58°; C5-B6-O7-H23 -178°; C5-B6-O8-H24 179°; C5-C9-C10-F11 -73°; C15-C16-C17-O18 4°	0.160

C#C[C@]12C[C@@H](B(O)O)[C@H](C(F)F)[C@@H]1NC[C@H]2C=O

conformer	shape	ΔE (eV)
1	C4-C5-B6-O7 175°; C5-B6-O7-H23 1°; C5-B6-O8-H24 -179°; C5-C9-C10-F11 179°; C15-C16-C17-O18 14°	0.000
2	C4-C5-B6-O7 172°; C5-B6-O7-H23 2°; C5-B6-O8-H24 1°; C5-C9-C10-F11 64°; C15-C16-C17-O18 19°	0.146
3	C4-C5-B6-O7 -3°; C5-B6-O7-H23 1°; C5-B6-O8-H24 2°; C5-C9-C10-F11 170°; C15-C16-C17-O18 113°	0.191
4	C4-C5-B6-O7 -59°; C5-B6-O7-H23 178°; C5-B6-O8-H24 -179°; C5-C9-C10-F11 179°; C15-C16-C17-O18 15°	0.209
5	C4-C5-B6-O7 -93°; C5-B6-O7-H23 -6°; C5-B6-O8-H24 4°; C5-C9-C10-F11 -180°; C15-C16-C17-O18 19°	0.255

CC(=O)Nc1ccc(P(C)C)o1

conformer	shape	ΔE (eV)
1	C1-C2-N4-C5 -177°; C2-N4-C5-C6 -1°; C7-C8-P9-C10 128°	0.000
2	C1-C2-N4-C5 0°; C2-N4-C5-C6 0°; C7-C8-P9-C10 -129°	0.092
3	C1-C2-N4-C5 6°; C2-N4-C5-C6 -113°; C7-C8-P9-C10 -110°	0.108
4	C1-C2-N4-C5 1°; C2-N4-C5-C6 178°; C7-C8-P9-C10 -131°	0.129
5	C1-C2-N4-C5 0°; C2-N4-C5-C6 1°; C7-C8-P9-C10 -50°	0.193

CO/C(CP(C)C)=N\CNC(C)=O

conformer	shape	ΔE (eV)
1	C1-O2-C3-C4 -7°; O2-C3-C4-P5 -80°; C3-C4-P5-C6 -73°; C3-N8-C9-N10 179°; N8-C9-N10-C11 -173°	0.000
2	C1-O2-C3-C4 17°; O2-C3-C4-P5 72°; C3-C4-P5-C6 164°; C3-N8-C9-N10 -71°; N8-C9-N10-C11 -68°	0.029
3	C1-O2-C3-C4 -27°; O2-C3-C4-P5 -68°; C3-C4-P5-C6 -66°; C3-N8-C9-N10 -138°; N8-C9-N10-C11 84°	0.034
4	C1-O2-C3-C4 -17°; O2-C3-C4-P5 -91°; C3-C4-P5-C6 35°; C3-N8-C9-N10 -178°; N8-C9-N10-C11 -171°	0.035
5	C1-O2-C3-C4 -6°; O2-C3-C4-P5 -80°; C3-C4-P5-C6 -176°; C3-N8-C9-N10 -70°; N8-C9-N10-C11 -70°	0.063

CN(C)c1nc(COC(F)(F)F)ccc1[N+](=O)[O-]

conformer	shape	ΔE (eV)
1	C1-N2-C4-N5 -152°; N5-C6-C7-O8 -178°; C6-C7-O8-C9 -178°; C7-O8-C9-F10 -179°; C14-C15-N16-O17 38°	0.000
2	C1-N2-C4-N5 152°; N5-C6-C7-O8 -174°; C6-C7-O8-C9 102°; C7-O8-C9-F10 -55°; C14-C15-N16-O17 -37°	0.020
3	C1-N2-C4-N5 -151°; N5-C6-C7-O8 -59°; C6-C7-O8-C9 -75°; C7-O8-C9-F10 -55°; C14-C15-N16-O17 38°	0.094

CC(=O)NC[C@H](O)C=O

conformer	shape	ΔE (eV)
1	C1-C2-N4-C5 -173°; C2-N4-C5-C6 85°; N4-C5-C6-O7 61°; C5-C6-O7-H17 -126°; C5-C6-C8-O9 121°; hydrogen bond O7-H···O9 2.01 Å	0.000
2	C1-C2-N4-C5 -175°; C2-N4-C5-C6 86°; N4-C5-C6-O7 61°; C5-C6-O7-H17 -125°; C5-C6-C8-O9 121°; hydrogen bond O7-H···O9 2.01 Å	0.012
3	C1-C2-N4-C5 173°; C2-N4-C5-C6 67°; N4-C5-C6-O7 -87°; C5-C6-O7-H17 43°; C5-C6-C8-O9 -38°; hydrogen bond O7-H···O3 1.83 Å	0.069
4	C1-C2-N4-C5 173°; C2-N4-C5-C6 -83°; N4-C5-C6-O7 -61°; C5-C6-O7-H17 -122°; C5-C6-C8-O9 120°; hydrogen bond O7-H···O9 2.05 Å	0.084
5	C1-C2-N4-C5 174°; C2-N4-C5-C6 -83°; N4-C5-C6-O7 -61°; C5-C6-O7-H17 -123°; C5-C6-C8-O9 121°; hydrogen bond O7-H···O9 2.05 Å	0.084